## Geometry and vibrations (calculated, gas phase, Å, at the energy minimum)

### CC#C[C@@H]1CC[C@@H](OC)CS[C@H]1/C=C(\C(=O)O)c1cnnn1C, C16H21N3O3S

44
CC#C[C@@H]1CC[C@@H](OC)CS[C@H]1/C=C(\C(=O)O)c1cnnn1C C16H21N3O3S
H -0.8056 6.2039 -0.9865
H 0.9344 -2.0246 -2.6898
C 0.1965 0.3951 0.1330
C 1.2445 -2.4334 -0.9099
H 1.5070 2.8498 -2.2801
C -1.0060 0.9130 0.9497
C -2.0359 -0.1324 0.9386
H -1.8950 1.3845 -1.5119
C 0.7304 2.2342 -1.8279
H -0.1569 0.0269 -0.8238
C -1.5505 2.2602 0.4533
C 1.3277 -3.2467 2.6761
C -2.8535 -1.0195 0.8878
H -1.6434 5.3298 -2.2872
H 0.5899 1.3483 -2.4487
H -2.5073 2.4230 0.9492
H -2.6261 2.9433 -1.2830
H 5.0014 -3.7347 0.8430
O -0.2112 4.2922 -1.2048
N 3.2602 -4.1963 2.5137
H -3.3742 -3.0580 0.9989
H 0.3741 -3.0075 3.1113
C 4.0763 -3.3898 0.3941
H -0.8742 3.0483 0.7835
C -3.8472 -2.0891 0.8492
S 1.4182 1.6940 -0.2447
H 3.8003 -4.0245 -0.4431
H -0.8549 3.2134 -2.8238
C 0.8916 -0.6899 0.8870
H 4.1920 -2.3631 0.0542
O 0.9456 -1.5261 -1.8622
C 1.8572 -2.8255 1.4772
C -1.2424 5.2513 -1.2715
H -0.6739 1.0585 1.9819
H -2.0623 5.0204 -0.5866
N 3.0592 -3.4455 1.4207
O 1.4557 -3.5894 -1.1828
H -4.5926 -1.9501 1.6299
H 1.0568 -0.4734 1.9388
C 1.3240 -1.8965 0.4728
C -1.7270 2.3674 -1.0636
H -4.3593 -2.1060 -0.1110
C -0.5529 3.0453 -1.7785
N 2.2094 -4.0807 3.2780

Vibrational wavenumbers, cm⁻¹: 6, 21, 26, 37, 40, 54, 60, 68, 85, 96, 117, 132, 145, 165, 174, 190, 204, 223, 236, 263, 295, 302, 313, 321, 328, 362, 373, 383, 389, 415, 450, 480, 499, 522, 591, 614, 621, 669, 693, 700, 709, 724, 739, 743, 800, 816, 820, 846, 852, 920, 926, 936, 958, 988, 995, 1032, 1046, 1051, 1057, 1058, 1097, 1115, 1134, 1139, 1150, 1157, 1169, 1182, 1185, 1206, 1210, 1224, 1233, 1252, 1266, 1282, 1288, 1307, 1309, 1328, 1342, 1350, 1366, 1371, 1381, 1393, 1410, 1420, 1434, 1448, 1449, 1478, 1490, 1492, 1492, 1493, 1495, 1498, 1507, 1520, 1522, 1592, 1678, 1782, 2308, 2949, 2997, 3027, 3040, 3049, 3052, 3057, 3060, 3065, 3085, 3107, 3116, 3123, 3124, 3134, 3138, 3147, 3150, 3176, 3270, 3761
Zero-point energy: 9.748 eV
Entropy at 298.15 K (vibrations below 60 cm^-1 counted as 60): 693.8 J/(mol K)
Rotational constants (GHz): 0.399, 0.136, 0.120

### CC(=O)CNc1cccc(C(N)=O)c1, C10H12N2O2

26
CC(=O)CNc1cccc(C(N)=O)c1 C10H12N2O2
H -4.9002 0.1758 -0.5644
C -3.1623 1.3895 -0.6380
H 3.5938 -3.8768 0.0405
H 3.3378 1.8687 1.4623
H 3.9943 -0.3996 0.7466
O 1.5169 -2.9952 -0.9278
O -3.1292 2.5634 -0.3433
H -4.9967 1.5228 -1.7136
H -1.5693 0.1767 -1.3169
C 2.2732 -2.3713 -0.2059
C 2.9550 -0.1064 0.7139
C -4.3481 0.7543 -1.3060
C 0.6498 -0.5576 0.1396
H -1.1882 2.1484 0.5079
C -1.9898 0.4775 -0.3462
H 3.9133 -2.5088 1.0292
H -4.0330 0.0661 -2.0890
C 1.2687 1.5936 1.0231
N -1.0358 1.1515 0.4824
C 0.2784 0.7281 0.5336
H -0.0705 -1.2635 -0.2464
H -2.3669 -0.4381 0.1202
C 1.9762 -0.9730 0.2372
H 0.9930 2.5947 1.3283
C 2.5864 1.1798 1.1028
N 3.4534 -2.9006 0.2300

Vibrational wavenumbers, cm⁻¹: 39, 51, 58, 74, 94, 148, 158, 177, 242, 253, 322, 360, 374, 415, 454, 483, 487, 528, 549, 585, 609, 623, 635, 698, 739, 759, 810, 854, 875, 892, 908, 951, 984, 994, 1013, 1090, 1096, 1114, 1134, 1180, 1188, 1216, 1253, 1294, 1318, 1361, 1372, 1386, 1406, 1472, 1477, 1487, 1492, 1512, 1550, 1624, 1637, 1660, 1753, 1781, 2968, 3030, 3048, 3120, 3167, 3175, 3190, 3205, 3213, 3578, 3602, 3735
Zero-point energy: 5.708 eV
Entropy at 298.15 K (vibrations below 60 cm^-1 counted as 60): 494.4 J/(mol K)
Rotational constants (GHz): 1.327, 0.329, 0.266

### O=CCNC(=O)CCCO, C6H11NO3

21
O=CCNC(=O)CCCO C6H11NO3
H 2.1931 1.9198 -1.2540
C 1.3087 1.3728 0.6271
H 0.3730 0.4342 -1.6211
H 0.2015 -1.3877 -0.3580
C -1.8873 -1.5575 -0.2650
O 1.2597 0.0824 -1.4681
C -2.3376 -0.5050 -1.2504
H 2.9464 0.5282 -0.4764
H 1.6666 -0.6494 1.3282
H 0.4088 1.9615 0.4354
H 1.9898 2.0198 1.1821
C 1.9908 1.0105 -0.6820
H -2.6157 -1.5855 0.5453
O -1.6317 0.3795 -1.6733
N -0.5809 -1.3178 0.2773
H -3.3818 -0.5958 -1.5927
H -1.9218 -2.5244 -0.7716
H 0.9658 0.4262 2.5436
O -1.4315 0.1572 1.7715
C 0.9457 0.1533 1.4913
C -0.4616 -0.3223 1.2108

Vibrational wavenumbers, cm⁻¹: 52, 66, 103, 135, 164, 184, 243, 274, 302, 334, 413, 477, 548, 596, 693, 702, 749, 789, 836, 884, 907, 928, 950, 1041, 1083, 1110, 1119, 1148, 1184, 1214, 1288, 1291, 1319, 1360, 1382, 1386, 1404, 1411, 1439, 1446, 1489, 1494, 1520, 1569, 1751, 1782, 2959, 3024, 3041, 3053, 3056, 3079, 3096, 3109, 3126, 3558, 3723
Zero-point energy: 4.797 eV
Entropy at 298.15 K (vibrations below 60 cm^-1 counted as 60): 424.2 J/(mol K)
Rotational constants (GHz): 1.762, 1.122, 0.838

### CC1(C)C[C@@H](O)c2nonc21, C7H10N2O2

21
CC1(C)C[C@@H](O)c2nonc21 C7H10N2O2
H -0.8201 3.1170 0.5128
O 2.8041 1.3045 -0.8579
N 1.7092 2.1175 -1.0878
C -0.0041 -0.7428 0.1643
H 0.8043 -1.2178 2.1156
C 0.0864 -2.1600 -0.3851
H -0.1921 0.2472 2.0891
C -1.1983 0.0490 -0.4614
O -1.1671 2.2230 0.5633
H -0.8131 -2.7185 -0.1254
C -0.7930 1.5300 -0.6196
C 0.6965 1.3936 -0.7278
H 0.9458 -2.6804 0.0353
H -0.9569 -1.3437 2.0028
H -1.4030 -0.3564 -1.4534
C 1.1335 0.1326 -0.2750
H -2.1047 -0.0321 0.1362
C -0.0895 -0.7611 1.6921
H -1.2513 1.9880 -1.4960
N 2.4254 0.0645 -0.3522
H 0.1878 -2.1541 -1.4698

Vibrational wavenumbers, cm⁻¹: 101, 126, 148, 227, 248, 262, 291, 316, 334, 376, 399, 485, 527, 589, 615, 641, 739, 796, 818, 864, 872, 916, 938, 970, 1003, 1031, 1042, 1066, 1146, 1184, 1187, 1230, 1261, 1301, 1340, 1353, 1399, 1405, 1425, 1448, 1475, 1493, 1496, 1510, 1514, 1552, 1643, 3036, 3038, 3056, 3074, 3114, 3117, 3122, 3124, 3132, 3829
Zero-point energy: 4.634 eV
Entropy at 298.15 K (vibrations below 60 cm^-1 counted as 60): 401.4 J/(mol K)
Rotational constants (GHz): 1.499, 1.219, 0.827

### C[Si](C)(C)COC(=O)/C=C/c1cccs1, C11H16O2SSi

31
C[Si](C)(C)COC(=O)/C=C/c1cccs1 C11H16O2SSi
C 0.2665 3.3503 3.4593
Si -0.4298 2.0884 2.2724
H 0.0337 3.3791 0.1816
C -2.2755 2.2957 2.0956
H 1.8219 -1.8554 -1.3121
H -2.6709 1.6061 1.3489
O -0.0508 1.4386 -0.3924
C 1.1916 -3.8267 -3.0990
H 1.4532 2.4292 0.6473
H 0.0859 4.3677 3.1093
S -0.9442 -2.5764 -3.7389
H -0.4664 0.1485 3.7965
C 0.7654 0.3837 -0.5435
H -2.7854 2.0957 3.0390
H 2.1242 -4.0809 -2.6182
C 0.3651 2.4232 0.5874
C -0.0248 0.3552 2.8202
H -0.7086 -0.2795 -2.0274
C 0.4990 -2.6773 -2.8004
H -0.4151 -0.3811 2.1163
H -2.5327 3.3092 1.7850
C 0.5544 -4.6208 -4.0848
C 0.2246 -0.5466 -1.5507
H 1.0525 0.2062 2.8876
H -0.1929 3.2532 4.4440
H 0.9392 -5.5586 -4.4527
H -1.2988 -4.4458 -5.2575
O 1.7967 0.2302 0.0680
C 0.8934 -1.6719 -1.8412
H 1.3430 3.2229 3.5804
C -0.6144 -4.0623 -4.5201

Vibrational wavenumbers, cm⁻¹: 22, 24, 26, 65, 75, 96, 124, 144, 150, 161, 171, 174, 200, 209, 217, 219, 273, 312, 335, 391, 494, 501, 579, 600, 608, 661, 679, 682, 702, 709, 712, 715, 733, 746, 773, 784, 829, 843, 867, 873, 876, 882, 888, 920, 950, 1001, 1034, 1065, 1100, 1193, 1229, 1260, 1287, 1289, 1292, 1297, 1304, 1314, 1345, 1400, 1452, 1454, 1459, 1461, 1469, 1471, 1471, 1477, 1561, 1683, 1765, 3028, 3029, 3030, 3055, 3110, 3110, 3112, 3113, 3115, 3117, 3124, 3167, 3193, 3213, 3230, 3255
Zero-point energy: 6.641 eV
Entropy at 298.15 K (vibrations below 60 cm^-1 counted as 60): 578.3 J/(mol K)
Rotational constants (GHz): 1.372, 0.160, 0.155

### CS(=O)(=O)[C@@H](N)C(=O)OCBr, C4H8BrNO4S

19
CS(=O)(=O)[C@@H](N)C(=O)OCBr C4H8BrNO4S
C -2.0191 0.1177 2.1562
C 0.2776 -1.0144 -0.4683
H -0.1247 1.8990 -1.3937
S 1.5070 0.3073 -0.7888
N 0.8789 -2.0405 0.3293
H -2.0910 -0.3276 3.1379
H -2.9357 0.0505 1.5838
O -1.7853 0.1929 -0.4735
O -0.9564 -0.5271 1.4955
H 1.7158 -2.3814 -0.1270
H -0.0072 -1.3956 -1.4476
O 2.5768 -0.3455 -1.4887
Br -1.6521 2.0008 2.4077
C -0.9454 -0.3901 0.1575
C 0.7315 1.4489 -1.8854
H 0.4401 0.9275 -2.7927
O 1.7596 0.9600 0.4627
H 1.1360 -1.6768 1.2384
H 1.4935 2.1944 -2.1031

Vibrational wavenumbers, cm⁻¹: 20, 36, 62, 88, 150, 174, 199, 219, 272, 290, 299, 337, 348, 401, 469, 486, 563, 621, 667, 715, 780, 808, 844, 895, 974, 978, 985, 1056, 1120, 1173, 1226, 1246, 1272, 1294, 1346, 1357, 1374, 1422, 1458, 1458, 1480, 1664, 1801, 3064, 3107, 3133, 3168, 3187, 3224, 3505, 3595
Zero-point energy: 3.745 eV
Entropy at 298.15 K (vibrations below 60 cm^-1 counted as 60): 471.8 J/(mol K)
Rotational constants (GHz): 1.309, 0.394, 0.360